Calculated conformers (gas phase, atoms numbered as in the SMILES, hydrogens last, from a machine-learned potential, ±0.1 kcal/mol):

CC(=O)[C@H]1OCCC[C@@H]1O:

{"conformer": "1", "shape": "C1-C2-C4-O5 30°; C8-C9-O10-H22 -178°; C2 on C4 equatorial; O10 on C9 equatorial; hydrogen bond O10-H···O3 2.01 Å", "relative_energy_kcal_per_mol": 0.00}
{"conformer": "2", "shape": "C1-C2-C4-O5 16°; C8-C9-O10-H22 -179°; hydrogen bond O10-H···O3 2.22 Å", "relative_energy_kcal_per_mol": 5.13}
{"conformer": "3", "shape": "C1-C2-C4-O5 -62°; C8-C9-O10-H22 56°; C2 on C4 equatorial; O10 on C9 equatorial", "relative_energy_kcal_per_mol": 5.39}
{"conformer": "4", "shape": "C1-C2-C4-O5 136°; C8-C9-O10-H22 63°; C2 on C4 equatorial; O10 on C9 equatorial", "relative_energy_kcal_per_mol": 5.66}
{"conformer": "5", "shape": "C1-C2-C4-O5 17°; C8-C9-O10-H22 178°; hydrogen bond O10-H···O3 2.22 Å", "relative_energy_kcal_per_mol": 6.11}

COC(=O)[C@H](N)C(=O)NCC#N:

{"conformer": "1", "shape": "C1-O2-C3-O4 5°; O2-C3-C5-N6 -146°; C3-C5-N6-H17 85°; C3-C5-C7-O8 -39°; C5-C7-N9-C10 177°", "relative_energy_kcal_per_mol": 0.00}
{"conformer": "2", "shape": "C1-O2-C3-O4 6°; O2-C3-C5-N6 -147°; C3-C5-N6-H17 -34°; C3-C5-C7-O8 -36°; C5-C7-N9-C10 -177°; hydrogen bond N9-H···N6 2.13 Å", "relative_energy_kcal_per_mol": 0.14}
{"conformer": "3", "shape": "C1-O2-C3-O4 0°; O2-C3-C5-N6 170°; C3-C5-N6-H17 145°; C3-C5-C7-O8 -87°; C5-C7-N9-C10 174°; hydrogen bond N9-H···N6 2.16 Å", "relative_energy_kcal_per_mol": 0.72}
{"conformer": "4", "shape": "C1-O2-C3-O4 0°; O2-C3-C5-N6 16°; C3-C5-N6-H17 -156°; C3-C5-C7-O8 135°; C5-C7-N9-C10 177°; hydrogen bond N9-H···O4 2.06 Å", "relative_energy_kcal_per_mol": 1.04}
{"conformer": "5", "shape": "C1-O2-C3-O4 1°; O2-C3-C5-N6 -160°; C3-C5-N6-H17 -26°; C3-C5-C7-O8 129°; C5-C7-N9-C10 -179°; hydrogen bond N6-H···O8 2.22 Å", "relative_energy_kcal_per_mol": 1.81}

CS[C@H]1CNc2nc(Br)nc(O)c2[C@H]1C=O:

{"conformer": "1", "shape": "C1-S2-C3-C4 -178°; N10-C11-O12-H24 0°; C13-C14-C15-O16 -117°", "relative_energy_kcal_per_mol": 0.00}
{"conformer": "2", "shape": "C1-S2-C3-C4 73°; N10-C11-O12-H24 1°; C13-C14-C15-O16 24°", "relative_energy_kcal_per_mol": 0.22}
{"conformer": "3", "shape": "C1-S2-C3-C4 135°; N10-C11-O12-H24 1°; C13-C14-C15-O16 -163°", "relative_energy_kcal_per_mol": 0.45}
{"conformer": "4", "shape": "C1-S2-C3-C4 -37°; N10-C11-O12-H24 0°; C13-C14-C15-O16 42°", "relative_energy_kcal_per_mol": 1.34}
{"conformer": "5", "shape": "C1-S2-C3-C4 72°; N10-C11-O12-H24 0°; C13-C14-C15-O16 -120°", "relative_energy_kcal_per_mol": 1.49}

CS[C@H]1CNc2nc(Br)nc(O)c2[C@@H]1C=O:

{"conformer": "1", "shape": "C1-S2-C3-C4 161°; N10-C11-O12-H24 1°; C13-C14-C15-O16 -128°", "relative_energy_kcal_per_mol": 0.00}
{"conformer": "2", "shape": "C1-S2-C3-C4 67°; N10-C11-O12-H24 1°; C13-C14-C15-O16 -127°", "relative_energy_kcal_per_mol": 0.19}
{"conformer": "3", "shape": "C1-S2-C3-C4 -81°; N10-C11-O12-H24 0°; C13-C14-C15-O16 -128°", "relative_energy_kcal_per_mol": 0.79}
{"conformer": "4", "shape": "C1-S2-C3-C4 86°; N10-C11-O12-H24 -2°; C13-C14-C15-O16 -70°", "relative_energy_kcal_per_mol": 2.37}